**Computed bond dissociation enthalpies (gas phase, 298.15 K, some bonds left out, machine-learned potential, ±0.02 eV)**

CS(=O)C1C=COC1

{"bond": "C-H", "radicals_formed": "CS(=O)C1[C]=COC1 + [H]", "bond_dissociation_enthalpy_ev": 5.183}
{"bond": "C-H", "radicals_formed": "CS(=O)C1C=[C]OC1 + [H]", "bond_dissociation_enthalpy_ev": 5.045}
{"bond": "C-H", "radicals_formed": "[CH2]S(=O)C1C=COC1 + [H]", "bond_dissociation_enthalpy_ev": 4.357}
{"bond": "C-H", "radicals_formed": "CS(=O)[C]1C=COC1 + [H]", "bond_dissociation_enthalpy_ev": 3.670}
{"bond": "C-S", "radicals_formed": "[CH3] + O=[S]C1C=COC1", "bond_dissociation_enthalpy_ev": 2.383}
{"bond": "C-S", "radicals_formed": "C[S]=O + [CH]1C=COC1", "bond_dissociation_enthalpy_ev": 1.645}

CS(=O)(=O)c1nnccc1NC1CCCCSC1

{"bond": "C-H", "radicals_formed": "CS(=O)(=O)c1nnc[c]c1NC1CCCCSC1 + [H]", "bond_dissociation_enthalpy_ev": 4.845}
{"bond": "C-N", "radicals_formed": "CS(=O)(=O)c1[c]ccnn1 + [NH]C1CCCCSC1", "bond_dissociation_enthalpy_ev": 4.767}
{"bond": "C-H", "radicals_formed": "CS(=O)(=O)c1nn[c]cc1NC1CCCCSC1 + [H]", "bond_dissociation_enthalpy_ev": 4.733}
{"bond": "C-H", "radicals_formed": "[CH2]S(=O)(=O)c1nnccc1NC1CCCCSC1 + [H]", "bond_dissociation_enthalpy_ev": 4.545}
{"bond": "N-H", "radicals_formed": "CS(=O)(=O)c1nnccc1[N]C1CCCCSC1 + [H]", "bond_dissociation_enthalpy_ev": 4.308}
{"bond": "C-H", "radicals_formed": "CS(=O)(=O)c1nnccc1NC1[CH]CCCSC1 + [H]", "bond_dissociation_enthalpy_ev": 4.203}
{"bond": "C-H", "radicals_formed": "CS(=O)(=O)c1nnccc1NC1CC[CH]CSC1 + [H]", "bond_dissociation_enthalpy_ev": 4.164}
{"bond": "C-H", "radicals_formed": "CS(=O)(=O)c1nnccc1NC1C[CH]CCSC1 + [H]", "bond_dissociation_enthalpy_ev": 4.159}
{"bond": "C-H", "radicals_formed": "CS(=O)(=O)c1nnccc1NC1[CH]SCCCC1 + [H]", "bond_dissociation_enthalpy_ev": 4.064}
{"bond": "C-H", "radicals_formed": "CS(=O)(=O)c1nnccc1NC1CCC[CH]SC1 + [H]", "bond_dissociation_enthalpy_ev": 4.013}
{"bond": "C-H", "radicals_formed": "CS(=O)(=O)c1nnccc1N[C]1CCCCSC1 + [H]", "bond_dissociation_enthalpy_ev": 3.881}
{"bond": "C-N", "radicals_formed": "CS(=O)(=O)c1nnccc1[NH] + [CH]1CCCCSC1", "bond_dissociation_enthalpy_ev": 3.562}
{"bond": "C-S", "radicals_formed": "C[S](=O)=O + [c]1nnccc1NC1CCCCSC1", "bond_dissociation_enthalpy_ev": 3.357}
{"bond": "C-S", "radicals_formed": "[CH3] + O=[S](=O)c1nnccc1NC1CCCCSC1", "bond_dissociation_enthalpy_ev": 3.239}

CC(=O)c1cc(C(F)(F)F)[nH]n1

{"bond": "C-H", "radicals_formed": "CC(=O)c1[c]c(C(F)(F)F)[nH]n1 + [H]", "bond_dissociation_enthalpy_ev": 5.340}
{"bond": "C-F", "radicals_formed": "CC(=O)c1cc([C](F)F)[nH]n1 + [F]", "bond_dissociation_enthalpy_ev": 5.184}
{"bond": "C-C", "radicals_formed": "CC(=O)c1c[c][nH]n1 + F[C](F)F", "bond_dissociation_enthalpy_ev": 4.943}
{"bond": "N-H", "radicals_formed": "CC(=O)C1=N[N]C(C(F)(F)F)=C1 + [H]", "bond_dissociation_enthalpy_ev": 4.849}
{"bond": "C-C", "radicals_formed": "C[C]=O + FC(F)(F)c1c[c]n[nH]1", "bond_dissociation_enthalpy_ev": 4.515}
{"bond": "C-H", "radicals_formed": "[CH2]C(=O)c1cc(C(F)(F)F)[nH]n1 + [H]", "bond_dissociation_enthalpy_ev": 4.160}
{"bond": "C-C", "radicals_formed": "[CH3] + O=[C]c1cc(C(F)(F)F)[nH]n1", "bond_dissociation_enthalpy_ev": 3.828}

COCN(C)C

{"bond": "C-H", "radicals_formed": "[CH2]OCN(C)C + [H]", "bond_dissociation_enthalpy_ev": 4.153}
{"bond": "C-H", "radicals_formed": "CO[CH]N(C)C + [H]", "bond_dissociation_enthalpy_ev": 4.049}
{"bond": "C-H", "radicals_formed": "[CH2]N(C)COC + [H]", "bond_dissociation_enthalpy_ev": 4.012}
{"bond": "C-O", "radicals_formed": "[CH3] + CN(C)C[O]", "bond_dissociation_enthalpy_ev": 3.596}
{"bond": "C-O", "radicals_formed": "C[O] + [CH2]N(C)C", "bond_dissociation_enthalpy_ev": 3.522}
{"bond": "C-N", "radicals_formed": "[CH2]OC + C[N]C", "bond_dissociation_enthalpy_ev": 3.476}
{"bond": "C-N", "radicals_formed": "C[N]COC + [CH3]", "bond_dissociation_enthalpy_ev": 3.461}